# Enthalpies of isomers, calculated (isolated molecules, 298.15 K)

## C10H10FNO (±0.2 kcal/mol)

isomer,ΔH relative to the lowest isomer listed (kcal/mol)
Fc1ccc(/C=N\C[C@@H]2CO2)cc1,5.0
Fc1ccc(/C=N/C[C@@H]2CO2)cc1,0.0

## C11H15ClS (±0.2 kcal/mol)

isomer,ΔH relative to the lowest isomer listed (kcal/mol)
C#C[C@@H]1[C@H](C)CS[C@@H]2CCC[C@@]12Cl,4.0
C#C[C@@H]1[C@@H](C)CS[C@H]2CCC[C@]21Cl,1.9
C#C[C@@H]1[C@@H](C)CS[C@@H]2CCC[C@@]12Cl,1.2
C#C[C@@H]1[C@@H](C)CS[C@@H]2CCC[C@]12Cl,0.0

## C13H9NO2 (±0.3 kcal/mol)

isomer,ΔH relative to the lowest isomer listed (kcal/mol)
C#C[C@@H](O)/C=C\C(=O)c1ccc(C#N)cc1,0.7
C#C[C@@H](O)/C=C/C(=O)c1ccc(C#N)cc1,0.0

## C10H12O2S (±0.6 kcal/mol)

isomer,ΔH relative to the lowest isomer listed (kcal/mol)
C[S@@](=O)[C@H]1C[C@@H]1/C=C/c1ccco1,65.3
C#CC[C@@H](C=C)S/C=C\CC(=O)O,61.8
OCCC(=S)COc1ccccc1,31.4
O=S(=O)(c1ccccc1)C1CCC1,30.7
CC(=O)OCSCc1ccccc1,0.0

## C6H4N4O (±0.5 kcal/mol)

isomer,ΔH relative to the lowest isomer listed (kcal/mol)
COC#Cc1ncnn1C#N,86.4
COc1c(C#N)cnn1C#N,49.9
N#Cc1cnc(/C=C\O)nn1,39.2
[N-]=[N+]=NC(=O)c1ccccn1 (2-azidocarbonylpyridine),32.9
N#Cc1ccc(C(N)=O)nn1,15.0
N#Cc1ncc(C(N)=O)cn1,0.0

## C10H16ClNO2S (±0.2 kcal/mol)

isomer,ΔH relative to the lowest isomer listed (kcal/mol)
CC(=O)N[C@@H]1C[C@@]2(Cl)CSCC[C@@H]2CO1,6.2
CC(=O)N[C@@H]1C[C@]2(Cl)CSCC[C@@H]2CO1,4.8
CC(=O)N[C@@H]1C[C@]2(Cl)CSCC[C@H]2CO1,0.0

## C17H25N3O2S (±1 kcal/mol)

isomer,ΔH relative to the lowest isomer listed (kcal/mol)
C#C[C@@H]1C[C@@]23CCCC[C@@H](/C(C)=N/O)[C@@H]2CC[C@@]3(S)N1C(N)=O,69.6
C/C=C/c1nsc(/C(=N\O)[C@@H](O)[C@@H]2CCC[C@H]3CCCC[C@H]32)n1,49.1
NC[C@@H]1SC[C@@H](C(=O)O)[C@H]2CCNC[C@@]12CNc1ccccc1,12.5
Cc1nc[nH]c1NC(=O)[C@@H]1CC[C@@H]2[C@H](CC[C@@H]3SCOC[C@@H]23)C1,0.0

## C8H9BrN2O2 (±0.2 kcal/mol)

isomer,ΔH relative to the lowest isomer listed (kcal/mol)
C[C@@H](Br)Oc1ccc(/C=N\O)nc1,1.5
C[C@@H](Br)Oc1ccc(/C=N/O)nc1,0.0